## Calculated geometry (isolated molecules, Å, at the energy minimum)

### c1ccc2c(c1)ncc1scnc12, C10H6N2S

Rotational constants (GHz): 1.806, 0.552, 0.423

19
c1ccc2c(c1)ncc1scnc12 C10H6N2S
N 1.7484 -1.0890 -0.6027
S -0.1236 -2.5851 2.6351
H 2.0612 0.5760 -2.5298
H 2.1805 -2.7084 0.5672
C 0.3922 -1.6792 1.2646
C -1.0447 1.3701 -0.3381
H 0.6180 2.5259 -3.0539
C 0.3887 1.8875 -2.2125
C -0.2293 0.2610 -0.0345
H -2.1517 -1.6111 3.6158
H -1.3601 3.0206 -1.6468
C 1.1936 0.8110 -1.9306
C -1.4424 -1.4784 2.8132
C -0.4752 -0.6167 1.0559
C 0.9035 -0.0284 -0.8331
H -1.9031 1.5700 0.2867
N -1.5193 -0.5143 1.9489
C 1.5002 -1.8809 0.4066
C -0.7370 2.1694 -1.4120

### c1ccc2c(c1)nnc1cccnc12, C11H7N3

Rotational constants (GHz): 1.669, 0.584, 0.433

21
c1ccc2c(c1)nnc1cccnc12 C11H7N3
C -0.5864 -2.7221 1.3327
N 0.2217 -1.9000 0.6894
C -2.4060 -1.1699 1.3915
C 1.8650 0.0390 -0.7226
H -0.1778 -3.6953 1.5746
H 3.5760 0.8516 -1.6984
C 0.5390 0.2745 -0.3184
H -2.5028 -3.1410 2.2325
H 0.1604 3.4509 -1.4729
H -3.4089 -0.8578 1.6456
H 2.5109 3.0305 -2.1870
C 0.6548 2.5109 -1.2757
N -1.3676 1.8267 -0.2298
C -0.0648 1.5111 -0.5953
C 1.9508 2.2682 -1.6649
C -1.9073 -2.4091 1.7075
C -0.2695 -0.6792 0.3779
C -1.5694 -0.2738 0.7071
N -2.0881 0.9752 0.3935
C 2.5562 1.0272 -1.3864
H 2.3138 -0.9177 -0.5009